Effects of one substituent, computed (isolated molecules, 298.15 K, ±0.6 kcal/mol)

**Bond dissociation enthalpy**

substituent	molecule	product	bond dissociation enthalpy (kcal/mol)
4-nitrophenyl	C=CCCC(C=C)c1ccc([N+](=O)[O-])cc1	[CH]=C + [CH2]CC(C=C)c1ccc([N+](=O)[O-])cc1	101.3
silyl	C=CCCC([SiH3])C=C	[CH]=C + [CH2]CC([SiH3])C=C	100.9
isopropyl	C=CCCC(C=C)C(C)C	[CH]=C + [CH2]CC(C=C)C(C)C	100.6
nitro	C=CCCC(C=C)[N+](=O)[O-]	[CH]=C + [CH2]CC(C=C)[N+](=O)[O-]	101.4
methylthio	C=CCCC(C=C)SC	[CH]=C + [CH2]CC(C=C)SC	101.1
carboxymethyl	C=CCCC(C=C)CC(=O)O	[CH]=C + [CH2]CC(C=C)CC(=O)O	99.7
trimethylsilyl	C=CCCC(C=C)[Si](C)(C)C	[CH]=C + [CH2]CC(C=C)[Si](C)(C)C	100.4
H	C=CCCCC=C	[CH]=C + [CH2]CCC=C	100.7
fluoro	C=CCCC(F)C=C	[CH]=C + [CH2]CC(F)C=C	100.5
4-pyridyl	C=CCCC(C=C)c1ccncc1	[CH]=C + [CH2]CC(C=C)c1ccncc1	101.2
2-hydroxyethyl	C=CCCC(C=C)CCO	[CH]=C + [CH2]CC(C=C)CCO	99.9
cyano	C=CCCC(C#N)C=C	[CH]=C + [CH2]CC(C#N)C=C	100.7
4-(trifluoromethyl)phenyl	C=CCCC(C=C)c1ccc(C(F)(F)F)cc1	[CH]=C + [CH2]CC(C=C)c1ccc(C(F)(F)F)cc1	101.2
methyl	C=CCCC(C)C=C	[CH]=C + [CH2]CC(C)C=C	100.5
acetoxy	C=CCCC(C=C)OC(C)=O	[CH]=C + [CH2]CC(C=C)OC(C)=O	101.2
methoxymethyl	C=CCCC(C=C)COC	[CH]=C + [CH2]CC(C=C)COC	100.0
acetamido	C=CCCC(C=C)NC(C)=O	[CH]=C + [CH2]CC(C=C)NC(C)=O	100.8
phenoxy	C=CCCC(C=C)Oc1ccccc1	[CH]=C + [CH2]CC(C=C)Oc1ccccc1	101.2
methylsulfonyl	C=CCCC(C=C)S(C)(=O)=O	[CH]=C + [CH2]CC(C=C)S(C)(=O)=O	100.6
dimethylphosphino	C=CCCC(C=C)P(C)C	[CH]=C + [CH2]CC(C=C)P(C)C	100.8
ethyl	C=CCCC(C=C)CC	[CH]=C + [CH2]CC(C=C)CC	100.2
2-furyl	C=CCCC(C=C)c1ccco1	[CH]=C + [CH2]CC(C=C)c1ccco1	101.0
amino	C=CCCC(N)C=C	[CH]=C + [CH2]CC(N)C=C	100.3
isopropenyl	C=CCCC(C=C)C(=C)C	[CH]=C + [CH2]CC(C=C)C(=C)C	100.6
carboxy	C=CCCC(C=C)C(=O)O	[CH]=C + [CH2]CC(C=C)C(=O)O	100.9
mercapto	C=CCCC(S)C=C	[CH]=C + [CH2]CC(S)C=C	100.8
allyl	C=CCCC(C=C)CC=C	[CH]=C + [CH2]CC(C=C)CC=C	100.9
2-oxopropyl	C=CCCC(C=C)CC(C)=O	[CH]=C + [CH2]CC(C=C)CC(C)=O	100.6
aminomethyl	C=CCCC(C=C)CN	[CH]=C + [CH2]CC(C=C)CN	100.2
methoxy	C=CCCC(C=C)OC	[CH]=C + [CH2]CC(C=C)OC	100.8
4-fluorophenyl	C=CCCC(C=C)c1ccc(F)cc1	[CH]=C + [CH2]CC(C=C)c1ccc(F)cc1	101.1
difluoromethyl	C=CCCC(C=C)C(F)F	[CH]=C + [CH2]CC(C=C)C(F)F	101.0
cyclobutyl	C=CCCC(C=C)C1CCC1	[CH]=C + [CH2]CC(C=C)C1CCC1	100.6
dimethylamino	C=CCCC(C=C)N(C)C	[CH]=C + [CH2]CC(C=C)N(C)C	100.6
tert-butyl	C=CCCC(C=C)C(C)(C)C	[CH]=C + [CH2]CC(C=C)C(C)(C)C	100.7
2-thienyl	C=CCCC(C=C)c1cccs1	[CH]=C + [CH2]CC(C=C)c1cccs1	101.2
formyl	C=CCCC(C=C)C=O	[CH]=C + [CH2]CC(C=C)C=O	100.4
bromo	C=CCCC(Br)C=C	[CH]=C + [CH2]CC(Br)C=C	101.1
benzyl	C=CCCC(C=C)Cc1ccccc1	[CH]=C + [CH2]CC(C=C)Cc1ccccc1	100.4
cyclopropyl	C=CCCC(C=C)C1CC1	[CH]=C + [CH2]CC(C=C)C1CC1	100.6

**Deprotonation enthalpy**

substituent	molecule	product	deprotonation enthalpy (kcal/mol)
methyl	CC(O)CCl	CC([O-])CCl	366.1
aminomethyl	NCC(O)CCl	NCC([O-])CCl	361.1
chloromethyl	OC(CCl)CCl	[O-]C(CCl)CCl	358.7
H	OCCCl	[O-]CCCl	367.5
silyl	OC([SiH3])CCl	[O-]C([SiH3])CCl	359.4
hydroxymethyl	OCC(O)CCl	[O-]C(CO)CCl	354.3
methoxy	COC(O)CCl	COC([O-])CCl	356.7
methoxymethyl	COCC(O)CCl	COCC([O-])CCl	362.9
4-nitrophenyl	O=[N+]([O-])c1ccc(C(O)CCl)cc1	O=[N+]([O-])c1ccc(C([O-])CCl)cc1	349.2

**Imine formation with methylamine with CN**

substituent	molecule	product	reaction enthalpy (kcal/mol)
methylthio	CSc1cccc(C(=O)CBr)c1	CN=C(CBr)c1cccc(SC)c1 + O	-1.4
ethyl	CCc1cccc(C(=O)CBr)c1	CCc1cccc(C(CBr)=NC)c1 + O	-1.2
H	O=C(CBr)c1ccccc1	CN=C(CBr)c1ccccc1 + O	-1.3
amino	Nc1cccc(C(=O)CBr)c1	CN=C(CBr)c1cccc(N)c1 + O	-1.2
methylsulfonyl	CS(=O)(=O)c1cccc(C(=O)CBr)c1	CN=C(CBr)c1cccc(S(C)(=O)=O)c1 + O	-2.3
bromo	O=C(CBr)c1cccc(Br)c1	CN=C(CBr)c1cccc(Br)c1 + O	-1.9
acetamido	CC(=O)Nc1cccc(C(=O)CBr)c1	CN=C(CBr)c1cccc(NC(C)=O)c1 + O	-1.4
hydroxymethyl	O=C(CBr)c1cccc(CO)c1	CN=C(CBr)c1cccc(CO)c1 + O	-1.1
hydroxy	O=C(CBr)c1cccc(O)c1	CN=C(CBr)c1cccc(O)c1 + O	-1.5
methoxy	COc1cccc(C(=O)CBr)c1	CN=C(CBr)c1cccc(OC)c1 + O	-1.3
ethynyl	C#Cc1cccc(C(=O)CBr)c1	C#Cc1cccc(C(CBr)=NC)c1 + O	-1.7
nitro	O=C(CBr)c1cccc([N+](=O)[O-])c1	CN=C(CBr)c1cccc([N+](=O)[O-])c1 + O	-2.5
aminomethyl	NCc1cccc(C(=O)CBr)c1	CN=C(CBr)c1cccc(CN)c1 + O	-1.1
phenyl	O=C(CBr)c1cccc(-c2ccccc2)c1	CN=C(CBr)c1cccc(-c2ccccc2)c1 + O	-1.4
cyclopropyl	O=C(CBr)c1cccc(C2CC2)c1	CN=C(CBr)c1cccc(C2CC2)c1 + O	-2.1
dimethylamino	CN(C)c1cccc(C(=O)CBr)c1	CN=C(CBr)c1cccc(N(C)C)c1 + O	-1.0
mercapto	O=C(CBr)c1cccc(S)c1	CN=C(CBr)c1cccc(S)c1 + O	-1.7
vinyl	C=Cc1cccc(C(=O)CBr)c1	C=Cc1cccc(C(CBr)=NC)c1 + O	-1.3
acetoxy	CC(=O)Oc1cccc(C(=O)CBr)c1	CN=C(CBr)c1cccc(OC(C)=O)c1 + O	-1.7
methoxycarbonyl	COC(=O)c1cccc(C(=O)CBr)c1	CN=C(CBr)c1cccc(C(=O)OC)c1 + O	-1.7
tert-butyl	CC(C)(C)c1cccc(C(=O)CBr)c1	CN=C(CBr)c1cccc(C(C)(C)C)c1 + O	-1.2
fluoro	O=C(CBr)c1cccc(F)c1	CN=C(CBr)c1cccc(F)c1 + O	-1.9
trifluoromethyl	O=C(CBr)c1cccc(C(F)(F)F)c1	CN=C(CBr)c1cccc(C(F)(F)F)c1 + O	-2.1
benzyl	O=C(CBr)c1cccc(Cc2ccccc2)c1	CN=C(CBr)c1cccc(Cc2ccccc2)c1 + O	-1.3
carbamoyl	NC(=O)c1cccc(C(=O)CBr)c1	CN=C(CBr)c1cccc(C(N)=O)c1 + O	-1.9
methyl	Cc1cccc(C(=O)CBr)c1	CN=C(CBr)c1cccc(C)c1 + O	-1.3
cyano	N#Cc1cccc(C(=O)CBr)c1	CN=C(CBr)c1cccc(C#N)c1 + O	-2.4
carboxy	O=C(O)c1cccc(C(=O)CBr)c1	CN=C(CBr)c1cccc(C(=O)O)c1 + O	-1.8
chloro	O=C(CBr)c1cccc(Cl)c1	CN=C(CBr)c1cccc(Cl)c1 + O	-2.0
isopropyl	CC(C)c1cccc(C(=O)CBr)c1	CN=C(CBr)c1cccc(C(C)C)c1 + O	-1.2